Conformers, computed (isolated molecules, atoms numbered as in the SMILES, hydrogens last, from a machine-learned potential, ±0.004 eV):

c1ccc(CNc2ccncn2)cc1:

conformer: shape, ΔE (eV)
1: C3-C4-C5-N6 -26°; C4-C5-N6-C7 -75°; C5-N6-C7-C8 12°, 0.000
2: C3-C4-C5-N6 -96°; C4-C5-N6-C7 -86°; C5-N6-C7-C8 168°, 0.015
3: C3-C4-C5-N6 -90°; C4-C5-N6-C7 -82°; C5-N6-C7-C8 167°, 0.017
4: C3-C4-C5-N6 -69°; C4-C5-N6-C7 -179°; C5-N6-C7-C8 171°, 0.024

C=C/C=C(\C(=O)S)c1ccc(F)cc1:

1: C1-C2-C3-C4 -180°; C3-C4-C5-O6 27°; C4-C5-S7-H19 174°; C3-C4-C8-C9 49°, 0.000
2: C1-C2-C3-C4 178°; C3-C4-C5-O6 -105°; C4-C5-S7-H19 177°; C3-C4-C8-C9 145°, 0.049
3: C1-C2-C3-C4 180°; C3-C4-C5-O6 -100°; C4-C5-S7-H19 -3°; C3-C4-C8-C9 -34°, 0.071
4: C1-C2-C3-C4 177°; C3-C4-C5-O6 113°; C4-C5-S7-H19 3°; C3-C4-C8-C9 153°, 0.093
5: C1-C2-C3-C4 -38°; C3-C4-C5-O6 101°; C4-C5-S7-H19 3°; C3-C4-C8-C9 -145°, 0.209

CN[C@H]1SC[C@H]2CC[C@]21C(=O)Nc1cnsn1:

1: C1-N2-C3-S4 66°; C8-C9-C10-O11 -89°; C9-C10-N12-C13 -177°; C10-N12-C13-C14 2°; hydrogen bond N12-H···N2 2.01 Å, 0.000
2: C1-N2-C3-S4 -55°; C8-C9-C10-O11 -76°; C9-C10-N12-C13 -177°; C10-N12-C13-C14 0°; hydrogen bond N12-H···N2 1.96 Å, 0.144

CN[C@H]1SC[C@H]2CC[C@@]21C(=O)Nc1cnsn1:

1: C1-N2-C3-S4 76°; C8-C9-C10-O11 90°; C9-C10-N12-C13 178°; C10-N12-C13-C14 -4°; hydrogen bond N12-H···N2 2.17 Å, 0.000
2: C1-N2-C3-S4 162°; C8-C9-C10-O11 63°; C9-C10-N12-C13 179°; C10-N12-C13-C14 -9°; hydrogen bond N12-H···N2 1.81 Å, 0.041
3: C1-N2-C3-S4 61°; C8-C9-C10-O11 53°; C9-C10-N12-C13 180°; C10-N12-C13-C14 -6°; hydrogen bond N12-H···N2 1.82 Å, 0.094
4: C1-N2-C3-S4 176°; C8-C9-C10-O11 -10°; C9-C10-N12-C13 179°; C10-N12-C13-C14 0°, 0.121
5: C1-N2-C3-S4 169°; C8-C9-C10-O11 95°; C9-C10-N12-C13 178°; C10-N12-C13-C14 1°, 0.199

CC(C)(C)c1cscc1O:

1: C1-C2-C5-C6 0°; C8-C9-O10-H22 0°, 0.000
2: C1-C2-C5-C6 0°; C8-C9-O10-H22 -179°, 0.080
3: C1-C2-C5-C6 180°; C8-C9-O10-H22 0°, 0.160
4: C1-C2-C5-C6 -59°; C8-C9-O10-H22 179°, 0.184

CN(C=O)Cc1cc(S(=O)(=O)c2nnsn2)ccc1B(O)O:

1: C1-N2-C3-O4 -7°; C1-N2-C5-C6 62°; N2-C5-C6-C7 -126°; C7-C8-S9-O10 20°; C8-S9-C12-N13 -66°, 0.000
2: C1-N2-C3-O4 -170°; C1-N2-C5-C6 -58°; N2-C5-C6-C7 122°; C7-C8-S9-O10 22°; C8-S9-C12-N13 -64°, 0.039
3: C1-N2-C3-O4 174°; C1-N2-C5-C6 -96°; N2-C5-C6-C7 -93°; C7-C8-S9-O10 164°; C8-S9-C12-N13 -114°, 0.048
4: C1-N2-C3-O4 -8°; C1-N2-C5-C6 63°; N2-C5-C6-C7 -140°; C7-C8-S9-O10 -150°; C8-S9-C12-N13 68°, 0.063
5: C1-N2-C3-O4 2°; C1-N2-C5-C6 -82°; N2-C5-C6-C7 -3°; C7-C8-S9-O10 161°; C8-S9-C12-N13 -60°, 0.064